**Conformers, calculated (gas phase, atoms numbered as in the SMILES, hydrogens last, from a machine-learned potential, ±0.4 kJ/mol)**

NC(=O)[C@H]1CCC[C@H]2CNC[C@@H]21:

{"conformer": "1", "shape": "H13-N1-C2-O3 -1°; N1-C2-C4-C5 122°; C2 on C4 equatorial; C9 on C8 equatorial; C11 on C12 equatorial", "relative_energy_kj_per_mol": 0.0}
{"conformer": "2", "shape": "H13-N1-C2-O3 180°; N1-C2-C4-C5 126°; C2 on C4 equatorial; C9 on C8 equatorial; C11 on C12 equatorial", "relative_energy_kj_per_mol": 2.1}
{"conformer": "3", "shape": "H13-N1-C2-O3 176°; N1-C2-C4-C5 160°", "relative_energy_kj_per_mol": 23.8}

NC(=O)[C@H]1CCC[C@@H]2CNC[C@H]21:

{"conformer": "1", "shape": "H13-N1-C2-O3 -179°; N1-C2-C4-C5 123°; C2 on C4 axial; C9 on C8 equatorial; C11 on C12 equatorial", "relative_energy_kj_per_mol": 0.0}
{"conformer": "2", "shape": "H13-N1-C2-O3 -9°; N1-C2-C4-C5 -10°; C2 on C4 axial; C9 on C8 equatorial; C11 on C12 equatorial", "relative_energy_kj_per_mol": 10.0}
{"conformer": "3", "shape": "H13-N1-C2-O3 -4°; N1-C2-C4-C5 136°", "relative_energy_kj_per_mol": 17.7}
{"conformer": "4", "shape": "H13-N1-C2-O3 -177°; N1-C2-C4-C5 138°", "relative_energy_kj_per_mol": 20.0}